**Conformers (computed, isolated molecules, atoms numbered as in the SMILES, hydrogens last, from a machine-learned potential, ±0.4 kJ/mol)**

N[C@@H](Br)CCC(=O)O

conformer  shape                                                                                                                        ΔE (kJ/mol)
1          H9-N1-C2-Br3 -63°; N1-C2-C4-C5 179°; C2-C4-C5-C6 -63°; C4-C5-C6-O7 -3°; C5-C6-O8-H16 180°                                    0.00
2          H9-N1-C2-Br3 -65°; N1-C2-C4-C5 -59°; C2-C4-C5-C6 77°; C4-C5-C6-O7 -102°; C5-C6-O8-H16 -178°; hydrogen bond N1-H···O7 2.19 Å  5.50
3          H9-N1-C2-Br3 63°; N1-C2-C4-C5 -38°; C2-C4-C5-C6 -55°; C4-C5-C6-O7 96°; C5-C6-O8-H16 175°; hydrogen bond N1-H···O7 2.23 Å     7.81
4          H9-N1-C2-Br3 -65°; N1-C2-C4-C5 174°; C2-C4-C5-C6 -175°; C4-C5-C6-O7 126°; C5-C6-O8-H16 -179°                                 7.92

CO/C=C/[C@@H]1C[C@H]1Oc1ccccc1

conformer  shape                                                                   ΔE (kJ/mol)
1          C1-O2-C3-C4 0°; C3-C4-C5-C6 -151°; C6-C7-O8-C9 149°; C7-O8-C9-C10 177°  0.00
2          C1-O2-C3-C4 0°; C3-C4-C5-C6 -25°; C6-C7-O8-C9 152°; C7-O8-C9-C10 177°   1.48
3          C1-O2-C3-C4 0°; C3-C4-C5-C6 -28°; C6-C7-O8-C9 -82°; C7-O8-C9-C10 -179°  3.42
4          C1-O2-C3-C4 -1°; C3-C4-C5-C6 107°; C6-C7-O8-C9 -80°; C7-O8-C9-C10 -1°   5.73

CO/C=C\[C@@H]1C[C@@H]1Oc1ccccc1

conformer  shape                                                                     ΔE (kJ/mol)
1          C1-O2-C3-C4 174°; C3-C4-C5-C6 -149°; C6-C7-O8-C9 -153°; C7-O8-C9-C10 6°   0.00
2          C1-O2-C3-C4 -164°; C3-C4-C5-C6 -179°; C6-C7-O8-C9 -151°; C7-O8-C9-C10 4°  0.05
3          C1-O2-C3-C4 165°; C3-C4-C5-C6 -163°; C6-C7-O8-C9 -153°; C7-O8-C9-C10 7°   0.22
4          C1-O2-C3-C4 172°; C3-C4-C5-C6 -168°; C6-C7-O8-C9 -152°; C7-O8-C9-C10 6°   0.27
5          C1-O2-C3-C4 -167°; C3-C4-C5-C6 -144°; C6-C7-O8-C9 83°; C7-O8-C9-C10 -2°   4.23